## Isomers (computed, gas phase, 298.15 K)

### C14H18N4O2Si (±0.9 kcal/mol)

| isomer | ΔH relative to the lowest isomer listed (kcal/mol) |
| --- | --- |
| C[Si](C)(CC(N)=O)c1cccc(COc2cncnn2)c1 | 0.0 |
| COc1cccc([Si](C)(C)CC(=O)Nc2cnncn2)c1 | 3.6 |

### C6H7BrO (±0.18 kcal/mol)

| isomer | ΔH relative to the lowest isomer listed (kcal/mol) |
| --- | --- |
| CC#CCO/C=C\Br | 0.1 |
| CC#CCO/C=C/Br | 0.0 |

### C17H29NO4 (±0.3 kcal/mol)

| isomer | ΔH relative to the lowest isomer listed (kcal/mol) |
| --- | --- |
| COCN[C@@H]1CCC[C@@H](C(=O)[C@@H]2CCC[C@H](C(=O)OC)C2)C1 | 9.1 |
| COCN[C@@H]1CCC[C@H](C(=O)[C@@H]2CCC[C@@H](C(=O)OC)C2)C1 | 3.9 |
| COCN[C@@H]1CCC[C@H](C(=O)[C@@H]2CCC[C@H](C(=O)OC)C2)C1 | 6.1 |
| COCN[C@@H]1CCC[C@@H](C(=O)[C@H]2CCC[C@H](C(=O)OC)C2)C1 | 0.0 |

### C5H6F3NO3 (±0.2 kcal/mol)

| isomer | ΔH relative to the lowest isomer listed (kcal/mol) |
| --- | --- |
| O=C(O)C[C@@H]1N[C@H]1OC(F)(F)F | 1.0 |
| O=C(O)C[C@@H]1N[C@@H]1OC(F)(F)F | 0.0 |

### C2H6BrNSi (±0.15 kcal/mol)

| isomer | ΔH relative to the lowest isomer listed (kcal/mol) |
| --- | --- |
| [SiH3]/C=N/CBr | 0.0 |
| [SiH3]/C=N\CBr | 0.2 |

### C5H8N2O2 (±0.4 kcal/mol)

| isomer | ΔH relative to the lowest isomer listed (kcal/mol) |
| --- | --- |
| N#CC[C@@H](O)CC(N)=O | 0.0 |
| CO/C(CO)=N/CC#N | 40.6 |
| C#CC[C@@H](N)C[N+](=O)[O-] | 111.6 |
| N#CC[C@@H](N)CC(=O)O | 0.9 |
| CO/C(CC#N)=N/CO | 36.1 |